A distorted molecule: calculated positions (Å) and forces (kJ/mol/Å, ±0.9); atoms in the order of the SMILES, hydrogens last

c1ccc(Cc2cnco2)cc1

Energy above the relaxed shape: 386.8 kJ/mol

Positions:
C1 2.319 -0.929 1.770
C2 2.409 -1.371 0.381
C3 1.230 -1.284 -0.250
C4 0.013 -0.754 0.402
C5 -1.290 -0.551 -0.566
C6 -1.393 0.688 -0.983
C7 -0.559 1.828 -1.126
N8 -1.200 2.838 -1.858
C9 -2.160 2.246 -2.248
O10 -2.523 0.937 -1.762
C11 0.027 -0.515 1.752
C12 1.219 -0.548 2.323
H13 3.296 -1.139 2.392
H14 3.201 -1.756 0.019
H15 1.200 -1.592 -1.369
H16 -1.290 -1.424 -1.197
H17 -2.136 -0.826 0.248
H18 0.342 1.995 -0.562
H19 -3.094 2.571 -2.947
H20 -0.761 -0.190 2.220
H21 1.254 -0.330 3.440

Forces:
C1 717.5 -302.7 -222.7
C2 -536.7 313.3 540.2
C3 -265.3 48.2 -259.5
C4 8.3 -111.4 -324.5
C5 125.1 -793.7 796.1
C6 28.2 812.5 -426.7
C7 -61.7 -208.0 207.6
N8 488.6 100.4 170.5
C9 -1055.8 -253.2 -420.2
O10 221.6 237.6 -35.1
C11 82.6 -61.5 -492.8
C12 -20.7 115.1 656.6
H13 -201.5 85.7 -105.3
H14 530.8 -239.6 -247.5
H15 -31.4 60.7 191.8
H16 -9.1 24.2 -92.5
H17 118.7 67.5 -180.4
H18 13.1 5.3 -18.4
H19 259.2 -34.5 166.3
H20 -413.0 152.4 239.0
H21 1.4 -18.2 -142.7